Isomers of C13H11NO3 (computed, isolated molecules, 298.15 K, machine-learned potential, ±0.7 kcal/mol)

isomer	relative enthalpy (kcal/mol)
N#Cc1ccc([C@@H]2CC[C@H](C(=O)O)C2=O)cc1	0.0
CC(=O)CC(=O)CC(=O)c1ccc(C#N)cc1	17.3
CC(=O)C(=O)CCC(=O)c1ccc(C#N)cc1	18.5
Nc1ccc(C(=O)CC(=O)c2ccco2)cc1	21.2
CC#C[C@@H]1C(=O)NC(=O)[C@H]1Oc1ccccc1	37.6
C#CC[C@@H]1C(=O)NC(=O)[C@H]1Oc1ccccc1	38.0
C#C[C@@H]1C(=O)NC(=O)[C@H]1c1ccc(OC)cc1	39.8
N#Cc1ccc(C(=O)CCC(=O)[C@@H]2CO2)cc1	44.0